# Geometry and vibrations (computed, gas phase, Å, at the energy minimum)

## CN(C)N=O, C2H6N2O

Harmonic vibrations (cm^-1): 78, 154, 213, 335, 391, 401, 696, 869, 1061, 1075, 1123, 1167, 1343, 1366, 1440, 1453, 1476, 1496, 1503, 1517, 1529, 3040, 3054, 3107, 3123, 3162, 3164
Zero-point energy: 235.3 kJ/mol
Entropy at 298.15 K (vibrations below 60 cm^-1 counted as 60): 321.1 J/(mol K)
Rotational constants (GHz): 9.173, 4.640, 3.204

11
CN(C)N=O
O 1.01 0.82 1.98
N 0.02 -0.08 0.31
H 0.06 0.89 -1.51
H -0.17 -1.69 -1.01
H -0.90 -1.89 0.59
H -1.68 -0.85 -0.63
H 1.53 1.10 -0.52
N 0.35 -0.14 1.59
C 0.44 1.04 -0.50
H 0.06 1.97 -0.09
C -0.73 -1.19 -0.22

## C[Si](C)(C)COC(=O)/C=C/C(F)F, C8H14F2O2Si

Harmonic vibrations (cm^-1): 24, 24, 37, 66, 105, 109, 125, 144, 155, 161, 174, 177, 211, 214, 219, 271, 316, 338, 419, 439, 528, 604, 620, 659, 680, 684, 709, 710, 732, 742, 784, 825, 867, 879, 885, 891, 935, 1001, 1024, 1096, 1109, 1168, 1209, 1276, 1290, 1292, 1295, 1299, 1310, 1349, 1377, 1424, 1454, 1455, 1458, 1461, 1470, 1471, 1477, 1729, 1781, 3029, 3029, 3030, 3059, 3104, 3109, 3111, 3113, 3114, 3115, 3121, 3124, 3193, 3195
Zero-point energy: 551.4 kJ/mol
Entropy at 298.15 K (vibrations below 60 cm^-1 counted as 60): 551.2 J/(mol K)
Rotational constants (GHz): 1.664, 0.233, 0.229

27
C[Si](C)(C)COC(=O)/C=C/C(F)F
H -0.63 -0.33 -3.62
H -2.20 0.24 -3.07
C 0.74 -1.74 1.76
C -1.22 -0.10 -2.73
H 0.68 -2.64 1.16
C 1.27 0.50 -1.09
H 0.67 -0.85 3.67
C 0.01 2.72 -2.71
H 1.88 0.16 -1.93
H -1.68 0.76 0.37
H 1.84 1.24 -0.52
H -1.35 -1.02 -2.16
H 0.28 -3.90 3.18
O 1.06 -0.67 -0.27
C -1.45 1.64 -0.23
H 0.53 3.48 -2.12
H -2.39 2.08 -0.56
F -0.83 -2.92 4.51
Si -0.38 1.21 -1.69
C 0.99 -0.46 1.05
H 0.65 2.47 -3.56
H -0.90 3.17 -3.10
H -0.95 2.36 0.42
C 0.60 -1.76 3.09
O 1.12 0.61 1.59
C 0.34 -3.02 3.83
F 1.32 -3.23 4.74

## C[Si](C)(C)COC(=O)/C=C\C(F)F, C8H14F2O2Si

Harmonic vibrations (cm^-1): 16, 24, 26, 52, 72, 127, 144, 147, 162, 176, 180, 186, 215, 217, 243, 263, 324, 384, 411, 473, 532, 603, 625, 667, 680, 690, 710, 713, 726, 751, 784, 820, 844, 868, 878, 882, 924, 1007, 1015, 1086, 1095, 1129, 1231, 1252, 1291, 1292, 1295, 1299, 1317, 1365, 1400, 1451, 1455, 1459, 1461, 1465, 1471, 1471, 1477, 1720, 1772, 3029, 3029, 3031, 3060, 3109, 3111, 3113, 3114, 3114, 3122, 3124, 3177, 3195, 3207
Zero-point energy: 552.4 kJ/mol
Entropy at 298.15 K (vibrations below 60 cm^-1 counted as 60): 548.1 J/(mol K)
Rotational constants (GHz): 1.525, 0.270, 0.263

27
C[Si](C)(C)COC(=O)/C=C\C(F)F
O 0.84 1.16 1.26
H 2.85 -1.34 0.52
H -2.10 1.63 -3.29
H 0.33 1.90 -0.87
H -2.95 -0.73 0.21
C 2.17 0.05 3.65
O 1.30 0.07 -0.65
F 1.61 -0.79 4.57
C 1.43 0.30 0.66
C -1.95 -0.28 0.25
H -2.56 2.27 -1.71
H 0.80 1.05 -2.35
C 0.36 0.92 -1.36
F 3.21 0.66 4.27
H -2.15 -1.96 -2.53
C -2.47 1.36 -2.30
H -0.47 -2.12 -2.03
H -3.47 0.95 -2.43
C 2.70 -0.78 2.53
H 3.42 -1.53 2.84
H 1.44 0.80 3.36
Si -1.35 0.12 -1.46
H -0.87 -1.22 -3.49
C 2.39 -0.68 1.23
H -2.00 0.61 0.87
C -1.20 -1.44 -2.48
H -1.29 -0.99 0.75